# Bond dissociation enthalpies, computed (gas phase, 298.15 K, ±0.5 kcal/mol)

## NCCc1ccccc1

{"bond": "C-C", "radicals_formed": "[CH2]N + [CH2]c1ccccc1 (benzyl radical)", "bond_dissociation_enthalpy_kcal_per_mol": 71.0}
{"bond": "C-N", "radicals_formed": "[NH2] (amino radical) + [CH2]Cc1ccccc1", "bond_dissociation_enthalpy_kcal_per_mol": 86.8}
{"bond": "C-H", "radicals_formed": "NC[CH]c1ccccc1 + [H] (hydrogen atom)", "bond_dissociation_enthalpy_kcal_per_mol": 89.3}
{"bond": "C-H", "radicals_formed": "N[CH]Cc1ccccc1 + [H] (hydrogen atom)", "bond_dissociation_enthalpy_kcal_per_mol": 92.0}
{"bond": "N-H", "radicals_formed": "[NH]CCc1ccccc1 + [H] (hydrogen atom)", "bond_dissociation_enthalpy_kcal_per_mol": 100.3}
{"bond": "C-C", "radicals_formed": "[CH2]CN + [c]1ccccc1 (phenyl radical)", "bond_dissociation_enthalpy_kcal_per_mol": 103.7}
{"bond": "C-H", "radicals_formed": "NCCc1[c]cccc1 + [H] (hydrogen atom)", "bond_dissociation_enthalpy_kcal_per_mol": 112.4}
{"bond": "C-H", "radicals_formed": "NCCc1c[c]ccc1 + [H] (hydrogen atom)", "bond_dissociation_enthalpy_kcal_per_mol": 112.4}
{"bond": "C-H", "radicals_formed": "NCCc1cc[c]cc1 + [H] (hydrogen atom)", "bond_dissociation_enthalpy_kcal_per_mol": 112.9}

## N=C(CCF)B(O)O

{"bond": "C-C", "radicals_formed": "[CH2]C(=N)B(O)O + [CH2]F", "bond_dissociation_enthalpy_kcal_per_mol": 80.9}
{"bond": "C-C", "radicals_formed": "N=[C]B(O)O + [CH2]CF", "bond_dissociation_enthalpy_kcal_per_mol": 86.1}
{"bond": "N-H", "radicals_formed": "[N]=C(CCF)B(O)O + [H] (hydrogen atom)", "bond_dissociation_enthalpy_kcal_per_mol": 89.0}
{"bond": "C-H", "radicals_formed": "N=C([CH]CF)B(O)O + [H] (hydrogen atom)", "bond_dissociation_enthalpy_kcal_per_mol": 90.2}
{"bond": "C-H", "radicals_formed": "N=C(C[CH]F)B(O)O + [H] (hydrogen atom)", "bond_dissociation_enthalpy_kcal_per_mol": 100.2}
{"bond": "C-B", "radicals_formed": "N=[C]CCF + O[B]O", "bond_dissociation_enthalpy_kcal_per_mol": 101.1}
{"bond": "C-F", "radicals_formed": "[CH2]CC(=N)B(O)O + [F] (fluorine atom)", "bond_dissociation_enthalpy_kcal_per_mol": 113.0}
{"bond": "O-H", "radicals_formed": "N=C(CCF)B([O])O + [H] (hydrogen atom)", "bond_dissociation_enthalpy_kcal_per_mol": 114.4}
{"bond": "B-O", "radicals_formed": "N=C([B]O)CCF + [OH] (hydroxyl radical)", "bond_dissociation_enthalpy_kcal_per_mol": 152.7}

## COC(=O)COC(=O)O

{"bond": "C-O", "radicals_formed": "[CH2]C(=O)OC + [O]C(=O)O", "bond_dissociation_enthalpy_kcal_per_mol": 83.3}
{"bond": "C-O", "radicals_formed": "[CH3] (methyl radical) + [O]C(=O)COC(=O)O", "bond_dissociation_enthalpy_kcal_per_mol": 90.2}
{"bond": "C-C", "radicals_formed": "CO[C]=O + [CH2]OC(=O)O", "bond_dissociation_enthalpy_kcal_per_mol": 91.1}
{"bond": "C-H", "radicals_formed": "COC(=O)[CH]OC(=O)O + [H] (hydrogen atom)", "bond_dissociation_enthalpy_kcal_per_mol": 94.2}
{"bond": "C-H", "radicals_formed": "[CH2]OC(=O)COC(=O)O + [H] (hydrogen atom)", "bond_dissociation_enthalpy_kcal_per_mol": 100.0}
{"bond": "C-O", "radicals_formed": "C[O] (methoxy radical) + O=[C]COC(=O)O", "bond_dissociation_enthalpy_kcal_per_mol": 100.7}
{"bond": "C-O", "radicals_formed": "COC(=O)C[O] + O=[C]O", "bond_dissociation_enthalpy_kcal_per_mol": 103.0}
{"bond": "O-H", "radicals_formed": "COC(=O)COC([O])=O + [H] (hydrogen atom)", "bond_dissociation_enthalpy_kcal_per_mol": 111.1}
{"bond": "C-O", "radicals_formed": "COC(=O)CO[C]=O + [OH] (hydroxyl radical)", "bond_dissociation_enthalpy_kcal_per_mol": 112.9}

## C#CCC=CCOC

{"bond": "C-O", "radicals_formed": "C#CCC=C[CH2] + C[O] (methoxy radical)", "bond_dissociation_enthalpy_kcal_per_mol": 70.9}
{"bond": "C-H", "radicals_formed": "C#C[CH]C=CCOC + [H] (hydrogen atom)", "bond_dissociation_enthalpy_kcal_per_mol": 78.7}
{"bond": "C-H", "radicals_formed": "C#CCC=C[CH]OC + [H] (hydrogen atom)", "bond_dissociation_enthalpy_kcal_per_mol": 81.1}
{"bond": "C-O", "radicals_formed": "C#CCC=CC[O] + [CH3] (methyl radical)", "bond_dissociation_enthalpy_kcal_per_mol": 83.5}
{"bond": "C-C", "radicals_formed": "C#C[CH2] + [CH]=CCOC", "bond_dissociation_enthalpy_kcal_per_mol": 90.1}
{"bond": "C-H", "radicals_formed": "C#CCC=CCO[CH2] + [H] (hydrogen atom)", "bond_dissociation_enthalpy_kcal_per_mol": 96.4}
{"bond": "C-C", "radicals_formed": "[CH]=CCC#C + [CH2]OC", "bond_dissociation_enthalpy_kcal_per_mol": 98.3}
{"bond": "C-H", "radicals_formed": "C#CC[C]=CCOC + [H] (hydrogen atom)", "bond_dissociation_enthalpy_kcal_per_mol": 110.1}
{"bond": "C-C", "radicals_formed": "[C]#C + [CH2]C=CCOC", "bond_dissociation_enthalpy_kcal_per_mol": 110.5}
{"bond": "C-H", "radicals_formed": "C#CCC=[C]COC + [H] (hydrogen atom)", "bond_dissociation_enthalpy_kcal_per_mol": 110.5}
{"bond": "C-H", "radicals_formed": "[C]#CCC=CCOC + [H] (hydrogen atom)", "bond_dissociation_enthalpy_kcal_per_mol": 133.3}

## CN=NC[N+](=O)[O-]

{"bond": "C-N", "radicals_formed": "[CH2]N=NC + O=[N+][O-]", "bond_dissociation_enthalpy_kcal_per_mol": 45.2}
{"bond": "C-N", "radicals_formed": "CN=[N] + [CH2][N+](=O)[O-]", "bond_dissociation_enthalpy_kcal_per_mol": 50.2}
{"bond": "C-N", "radicals_formed": "[CH3] (methyl radical) + [N]=NC[N+](=O)[O-]", "bond_dissociation_enthalpy_kcal_per_mol": 57.4}
{"bond": "C-H", "radicals_formed": "CN=N[CH][N+](=O)[O-] + [H] (hydrogen atom)", "bond_dissociation_enthalpy_kcal_per_mol": 88.4}
{"bond": "C-H", "radicals_formed": "[CH2]N=NC[N+](=O)[O-] + [H] (hydrogen atom)", "bond_dissociation_enthalpy_kcal_per_mol": 88.6}

## Sc1nc(C2CC2)co1

{"bond": "S-H", "radicals_formed": "[S]c1nc(C2CC2)co1 + [H] (hydrogen atom)", "bond_dissociation_enthalpy_kcal_per_mol": 75.8}
{"bond": "C-S", "radicals_formed": "[SH] (sulfanyl radical) + [c]1nc(C2CC2)co1", "bond_dissociation_enthalpy_kcal_per_mol": 90.8}
{"bond": "C-H", "radicals_formed": "Sc1nc([C]2CC2)co1 + [H] (hydrogen atom)", "bond_dissociation_enthalpy_kcal_per_mol": 98.0}
{"bond": "C-H", "radicals_formed": "Sc1nc(C2[CH]C2)co1 + [H] (hydrogen atom)", "bond_dissociation_enthalpy_kcal_per_mol": 107.6}
{"bond": "C-C", "radicals_formed": "Sc1n[c]co1 + [CH]1CC1", "bond_dissociation_enthalpy_kcal_per_mol": 118.8}
{"bond": "C-H", "radicals_formed": "Sc1nc(C2CC2)[c]o1 + [H] (hydrogen atom)", "bond_dissociation_enthalpy_kcal_per_mol": 120.5}